# Reaction energies, calculated (gas phase, 298.15 K, ±0.8 kcal/mol)

reaction	type	reaction enthalpy (kcal/mol)	Gibbs energy of reaction (kcal/mol)
C=Cc1cn(CO)cn1 + C ⇌ C=C + Cc1cn(CO)cn1	exchange of groups with methane	7.4	6.1
C=Cc1cn(CO)cn1 + O[N+](=O)[O-] ⇌ C=Cc1ncn(CO)c1[N+](=O)[O-] + O	nitration of the aromatic ring with nitric acid	-29.5	-27.2
C=Cc1cn(CO)cn1 + [H][H] ⇌ CCc1cn(CO)cn1	hydrogenation of the C=C bond	-27.6	-19.3
C=Cc1cn(CO)cn1 + ClCl ⇌ C=Cc1cn(CO)c(Cl)n1 + Cl	chlorination of the aromatic ring	-28.2	-27.6
C=Cc1cn(CO)cn1 + ClCl ⇌ C=Cc1cn(C(O)Cl)cn1 + Cl	chlorination of a saturated carbon	-29.3	-28.7
C=Cc1cn(CO)cn1 + Cl ⇌ CC(Cl)c1cn(CO)cn1	addition of hydrogen chloride to the C=C bond	-14.0	-3.5
C=Cc1cn(CO)cn1 ⇌ C=Cc1cn(C=O)cn1 + [H][H]	loss of hydrogen from the alcohol	10.5	2.4
C=Cc1cn(CO)cn1 + C=CC=C ⇌ OCn1cnc(C2CC=CCC2)c1	Diels-Alder reaction with 1,3-butadiene	-37.2	-22.6
CS(=O)(=O)c1csc(S)n1 + ClCl ⇌ CS(=O)(=O)c1nc(S)sc1Cl + Cl	chlorination of the aromatic ring	-19.9	-19.5
CS(=O)(=O)c1csc(S)n1 + O[N+](=O)[O-] ⇌ CS(=O)(=O)c1nc(S)sc1[N+](=O)[O-] + O	nitration of the aromatic ring with nitric acid	-15.2	-13.4
CS(=O)(=O)c1csc(S)n1 + ClCl ⇌ O=S(=O)(CCl)c1csc(S)n1 + Cl	chlorination of a saturated carbon	-23.1	-22.3
COC(=O)c1cccc(NC(=O)CS(C)(=O)=O)c1 + C ⇌ COC(=O)c1cccc(NC(C)=O)c1 + CS(C)(=O)=O	exchange of groups with methane	2.9	-0.3
COC(=O)c1cccc(NC(=O)CS(C)(=O)=O)c1 + ClCl ⇌ COC(=O)c1cc(Cl)cc(NC(=O)CS(C)(=O)=O)c1 + Cl	chlorination of the aromatic ring	-28.6	-28.0
COC(=O)c1cccc(NC(=O)CS(C)(=O)=O)c1 + ClCl ⇌ COC(=O)c1cccc(NC(=O)C(Cl)S(C)(=O)=O)c1 + Cl	chlorination of a saturated carbon	-21.5	-20.8
COC(=O)c1cccc(NC(=O)CS(C)(=O)=O)c1 + ClCl ⇌ COC(=O)c1cc(NC(=O)CS(C)(=O)=O)ccc1Cl + Cl	chlorination of the aromatic ring	-23.7	-23.0
COC(=O)c1cccc(NC(=O)CS(C)(=O)=O)c1 + O ⇌ CO + CS(=O)(=O)CC(=O)Nc1cccc(C(=O)O)c1	hydrolysis of the C(=O)-O bond	5.1	3.8
COC(=O)c1cccc(NC(=O)CS(C)(=O)=O)c1 + ClCl ⇌ CS(=O)(=O)CC(=O)Nc1cccc(C(=O)OCCl)c1 + Cl	chlorination of a saturated carbon	-28.0	-27.0
COC(=O)c1cccc(NC(=O)CS(C)(=O)=O)c1 + C ⇌ COC=O + Cc1cccc(NC(=O)CS(C)(=O)=O)c1	exchange of groups with methane	9.5	6.4
COC(=O)c1cccc(NC(=O)CS(C)(=O)=O)c1 + O[N+](=O)[O-] ⇌ COC(=O)c1cc(NC(=O)CS(C)(=O)=O)ccc1[N+](=O)[O-] + O	nitration of the aromatic ring with nitric acid	-23.6	-22.0
CC(C)c1cnc(-c2ccccc2)nc1 + ClCl ⇌ CC(C)c1cnc(-c2ccccc2)nc1Cl + Cl	chlorination of the aromatic ring	-31.4	-30.4
CC(C)c1cnc(-c2ccccc2)nc1 + ClCl ⇌ CC(CCl)c1cnc(-c2ccccc2)nc1 + Cl	chlorination of a saturated carbon	-28.1	-27.4
CC(C)c1cnc(-c2ccccc2)nc1 + C ⇌ CCC + Cc1cnc(-c2ccccc2)nc1	exchange of groups with methane	3.8	1.2
CC(C)c1cnc(-c2ccccc2)nc1 + O[N+](=O)[O-] ⇌ CC(C)c1cnc(-c2ccc([N+](=O)[O-])cc2)nc1 + O	nitration of the aromatic ring with nitric acid	-30.9	-29.4
CC(C)c1cnc(-c2ccccc2)nc1 + ClCl ⇌ CC(C)(Cl)c1cnc(-c2ccccc2)nc1 + Cl	chlorination of a saturated carbon	-30.5	-29.2
CC(C)c1cnc(-c2ccccc2)nc1 + ClCl ⇌ CC(C)c1cnc(-c2cccc(Cl)c2)nc1 + Cl	chlorination of the aromatic ring	-29.6	-29.0
CC(C)c1cnc(-c2ccccc2)nc1 + O[N+](=O)[O-] ⇌ CC(C)c1cnc(-c2ccccc2)nc1[N+](=O)[O-] + O	nitration of the aromatic ring with nitric acid	-26.5	-25.1
N#CC(CC(F)(F)F)C(F)F + C ⇌ CC#N + FC(F)CCC(F)(F)F	exchange of groups with methane	-4.9	-6.4
N#CC(CC(F)(F)F)C(F)F + ClCl ⇌ N#CC(C(F)F)C(Cl)C(F)(F)F + Cl	chlorination of a saturated carbon	-22.2	-21.4
N#CC(CC(F)(F)F)C(F)F + O ⇌ NC(=O)C(CC(F)(F)F)C(F)F	addition of water to the C≡N bond	-22.4	-11.3
N#CC(CC(F)(F)F)C(F)F + ClCl ⇌ N#CC(Cl)(CC(F)(F)F)C(F)F + Cl	chlorination of a saturated carbon	-19.8	-18.7
N#CC(CC(F)(F)F)C(F)F + C ⇌ CCC(C#N)C(F)F + FC(F)F	exchange of groups with methane	5.2	3.2
CCCNC(=O)C(N)N(C)C + ClCl ⇌ CCCNC(=O)C(N)(Cl)N(C)C + Cl	chlorination of a saturated carbon	-31.9	-30.8
CCCNC(=O)C(N)N(C)C + ClCl ⇌ CN(C)C(N)C(=O)NCCCCl + Cl	chlorination of a saturated carbon	-27.6	-26.8
CCCNC(=O)C(N)N(C)C + O ⇌ CCCN + CN(C)C(N)C(=O)O	hydrolysis of the C(=O)-N bond	11.7	9.7
CCCNC(=O)C(N)N(C)C + C ⇌ CC + CCNC(=O)C(N)N(C)C	exchange of groups with methane	3.0	1.8
CCCNC(=O)C(N)N(C)C + C ⇌ CC(N)N(C)C + CCCNC=O	exchange of groups with methane	11.8	8.6
NCNNc1ccsc1 + ClCl ⇌ NCNNc1csc(Cl)c1 + Cl	chlorination of the aromatic ring	-25.0	-25.3
NCNNc1ccsc1 + O[N+](=O)[O-] ⇌ NCNNc1csc([N+](=O)[O-])c1 + O	nitration of the aromatic ring with nitric acid	-26.9	-26.0
NCNNc1ccsc1 + O[N+](=O)[O-] ⇌ NCNNc1ccsc1[N+](=O)[O-] + O	nitration of the aromatic ring with nitric acid	-32.5	-30.7
NCNNc1ccsc1 + ClCl ⇌ NC(Cl)NNc1ccsc1 + Cl	chlorination of a saturated carbon	-35.1	-34.6
NCNNc1ccsc1 + ClCl ⇌ NCNNc1ccsc1Cl + Cl	chlorination of the aromatic ring	-25.4	-25.7
CC(C)(C)C1CCC(S(C)(=O)=O)CC1C#N + C ⇌ C#N + CC1CC(S(C)(=O)=O)CCC1C(C)(C)C	exchange of groups with methane	12.5	12.3
CC(C)(C)C1CCC(S(C)(=O)=O)CC1C#N + O ⇌ CC(C)(C)C1CCC(S(C)(=O)=O)CC1C(N)=O	addition of water to the C≡N bond	-14.5	-2.7
CC(C)(C)C1CCC(S(C)(=O)=O)CC1C#N + C ⇌ CC + CC(C)C1CCC(S(C)(=O)=O)CC1C#N	exchange of groups with methane	2.9	1.0
CC(C)(C)C1CCC(S(C)(=O)=O)CC1C#N + ClCl ⇌ CC(C)(CCl)C1CCC(S(C)(=O)=O)CC1C#N + Cl	chlorination of a saturated carbon	-29.4	-28.5
CC(C)(C)C1CCC(S(C)(=O)=O)CC1C#N + ClCl ⇌ CC(C)(C)C1CCC(S(C)(=O)=O)C(Cl)C1C#N + Cl	chlorination of a saturated carbon	-26.7	-25.7
C#CCC=Cc1cccc([N+](=O)[O-])c1 + C ⇌ C#CC + CC=Cc1cccc([N+](=O)[O-])c1	exchange of groups with methane	1.2	-0.5
C#CCC=Cc1cccc([N+](=O)[O-])c1 + O ⇌ C#CCC(O)Cc1cccc([N+](=O)[O-])c1	addition of water to the C=C bond	-10.2	1.7
C#CCC=Cc1cccc([N+](=O)[O-])c1 + C ⇌ C#CCC=C + Cc1cccc([N+](=O)[O-])c1	exchange of groups with methane	6.8	3.9
C#CCC=Cc1cccc([N+](=O)[O-])c1 + ClCl ⇌ C#CC(Cl)C=Cc1cccc([N+](=O)[O-])c1 + Cl	chlorination of a saturated carbon	-25.3	-24.7
C#CCC=Cc1cccc([N+](=O)[O-])c1 + C=CC=C ⇌ C#CCC1CC=CCC1c1cccc([N+](=O)[O-])c1	Diels-Alder reaction with 1,3-butadiene	-39.2	-23.8
C#CCC=Cc1cccc([N+](=O)[O-])c1 + Br ⇌ C#CCCC(Br)c1cccc([N+](=O)[O-])c1	addition of hydrogen bromide to the C=C bond	-14.9	-3.5
C#CCC=Cc1cccc([N+](=O)[O-])c1 + O ⇌ C#CCCC(O)c1cccc([N+](=O)[O-])c1	addition of water to the C=C bond	-8.7	2.9
C#CCC=Cc1cccc([N+](=O)[O-])c1 + Cl ⇌ C#CCC(Cl)Cc1cccc([N+](=O)[O-])c1	addition of hydrogen chloride to the C=C bond	-13.9	-2.3
CN(C)C1C(=O)NC(=O)C1C(=O)O ⇌ CN(C)C1CC(=O)NC1=O + O=C=O	loss of carbon dioxide	-8.8	-19.4
CN(C)C1C(=O)NC(=O)C1C(=O)O + C ⇌ CC1C(=O)NC(=O)C1N(C)C + O=CO	exchange of groups with methane	5.7	3.7
CN(C)C1C(=O)NC(=O)C1C(=O)O + CN ⇌ CNC(=O)C1C(=O)NC(=O)C1N(C)C + O	condensation of the acid with methylamine	-11.3	-10.2
CN(C)C1C(=O)NC(=O)C1C(=O)O + ClCl ⇌ CN(C)C1C(=O)NC(=O)C1(Cl)C(=O)O + Cl	chlorination of a saturated carbon	-20.4	-19.0
CN(C)C1C(=O)NC(=O)C1C(=O)O + ClCl ⇌ CN(CCl)C1C(=O)NC(=O)C1C(=O)O + Cl	chlorination of a saturated carbon	-34.3	-32.9
CN(C)C1C(=O)NC(=O)C1C(=O)O + CO ⇌ COC(=O)C1C(=O)NC(=O)C1N(C)C + O	esterification with methanol	-5.7	-4.5